Geometry, computed (gas phase, Å, at the energy minimum)

CCC/C=C\C(=O)CC(F)(F)F, C8H11F3O:

23
CCC/C=C\C(=O)CC(F)(F)F C8H11F3O
C 1.572 -0.048 -3.236
C 0.961 -0.741 -2.028
C 1.711 -0.387 -0.739
C 1.108 -1.063 0.449
C 0.117 -0.604 1.230
C -0.548 0.702 1.058
O -0.436 1.398 0.068
C -1.412 1.189 2.217
C -2.762 0.519 2.264
F -3.439 0.686 1.127
F -3.507 1.022 3.254
F -2.664 -0.801 2.477
H 2.617 -0.332 -3.363
H 1.530 1.034 -3.116
H 1.041 -0.306 -4.151
H 0.972 -1.824 -2.171
H -0.081 -0.442 -1.912
H 2.752 -0.702 -0.836
H 1.688 0.693 -0.614
H 1.502 -2.043 0.696
H -0.218 -1.207 2.063
H -1.580 2.255 2.090
H -0.926 1.001 3.174

Rotational constants (GHz): 2.086, 0.390, 0.372

CCC/C=C\C(=O)CC1CC1, C10H16O:

27
CCC/C=C\C(=O)CC1CC1 C10H16O
C -3.305 1.663 -1.968
C -2.933 0.421 -1.174
C -1.731 -0.303 -1.788
C -1.366 -1.523 -1.006
C -0.504 -1.597 0.020
C 0.287 -0.463 0.554
O 0.028 0.701 0.312
C 1.445 -0.851 1.452
C 2.312 0.306 1.846
C 3.434 0.711 0.939
C 3.733 0.046 2.256
H -3.567 1.410 -2.996
H -2.468 2.361 -1.997
H -4.156 2.178 -1.523
H -2.677 0.695 -0.151
H -3.784 -0.262 -1.123
H -0.893 0.390 -1.821
H -1.976 -0.597 -2.811
H -1.868 -2.443 -1.288
H -0.331 -2.558 0.489
H 1.019 -1.349 2.330
H 2.036 -1.616 0.940
H 1.799 1.111 2.352
H 3.651 1.763 0.838
H 3.579 0.130 0.040
H 4.080 -0.977 2.234
H 4.155 0.650 3.045

Rotational constants (GHz): 2.544, 0.443, 0.403

CCC/C=C\C(=O)CCC, C9H16O:

26
CCC/C=C\C(=O)CCC C9H16O
C 0.361 4.096 0.583
C 0.599 2.742 1.233
C 1.549 1.877 0.400
C 1.806 0.557 1.052
C 1.115 -0.580 0.880
C -0.038 -0.751 -0.036
O -0.648 0.186 -0.516
C -0.417 -2.184 -0.340
C -1.595 -2.322 -1.284
C -1.934 -3.779 -1.561
H -0.313 4.710 1.179
H 1.298 4.642 0.465
H -0.081 3.973 -0.406
H 1.010 2.876 2.236
H -0.345 2.207 1.340
H 2.498 2.405 0.284
H 1.111 1.734 -0.585
H 2.631 0.523 1.756
H 1.428 -1.468 1.417
H 0.470 -2.683 -0.745
H -0.619 -2.683 0.614
H -1.368 -1.803 -2.216
H -2.456 -1.806 -0.858
H -1.088 -4.300 -2.009
H -2.778 -3.865 -2.243
H -2.194 -4.303 -0.640

Rotational constants (GHz): 3.171, 0.501, 0.449

CCC/C=C/C(=O)CCc1ccccc1, C14H18O:

33
CCC/C=C/C(=O)CCc1ccccc1 C14H18O
C -1.055 5.529 -1.296
C -1.027 4.034 -1.019
C -0.173 3.697 0.202
C -0.147 2.232 0.493
C -0.611 1.684 1.621
C -0.614 0.238 1.925
O -1.066 -0.152 2.987
C -0.051 -0.736 0.910
C -0.120 -2.180 1.394
C 0.439 -3.134 0.375
C -0.382 -3.690 -0.606
C 0.135 -4.555 -1.564
C 1.488 -4.877 -1.555
C 2.317 -4.327 -0.584
C 1.794 -3.462 0.372
H -1.660 5.761 -2.171
H -0.049 5.911 -1.472
H -1.472 6.071 -0.447
H -2.041 3.664 -0.857
H -0.637 3.501 -1.890
H 0.848 4.048 0.022
H -0.548 4.235 1.075
H 0.258 1.592 -0.285
H -1.025 2.305 2.408
H 0.983 -0.457 0.691
H -0.598 -0.622 -0.029
H 0.427 -2.268 2.332
H -1.156 -2.431 1.617
H -1.439 -3.452 -0.611
H -0.518 -4.982 -2.312
H 1.891 -5.554 -2.294
H 3.369 -4.577 -0.565
H 2.442 -3.046 1.133

Rotational constants (GHz): 1.013, 0.201, 0.180